Conformers (calculated, isolated molecules, atoms numbered as in the SMILES, hydrogens last, machine-learned potential, ±0.4 kJ/mol):

**C#Cc1nncnc1CC(=O)c1cnc(S(N)(=O)=O)s1**

| conformer | shape | relative energy (kJ/mol) |
| --- | --- | --- |
| 1 | N7-C8-C9-C10 -108°; C8-C9-C10-O11 12°; C9-C10-C12-C13 1°; N14-C15-S16-N17 -45°; C15-S16-N17-H26 -68° | 0.00 |
| 2 | N7-C8-C9-C10 112°; C8-C9-C10-O11 122°; C9-C10-C12-C13 -9°; N14-C15-S16-N17 45°; C15-S16-N17-H26 67° | 1.64 |
| 3 | N7-C8-C9-C10 -109°; C8-C9-C10-O11 -120°; C9-C10-C12-C13 7°; N14-C15-S16-N17 42°; C15-S16-N17-H26 -64° | 1.97 |
| 4 | N7-C8-C9-C10 108°; C8-C9-C10-O11 -11°; C9-C10-C12-C13 179°; N14-C15-S16-N17 -44°; C15-S16-N17-H26 -68° | 3.34 |
| 5 | N7-C8-C9-C10 108°; C8-C9-C10-O11 -12°; C9-C10-C12-C13 175°; N14-C15-S16-N17 43°; C15-S16-N17-H26 -65° | 3.95 |

**O=C1OC[C@@H](CO)[C@@H]1CF**

| conformer | shape | relative energy (kJ/mol) |
| --- | --- | --- |
| 1 | C4-C5-C6-O7 -167°; C5-C6-O7-H16 -58°; C5-C8-C9-F10 72° | 0.00 |
| 2 | C4-C5-C6-O7 59°; C5-C6-O7-H16 170°; C5-C8-C9-F10 64° | 1.74 |
| 3 | C4-C5-C6-O7 -57°; C5-C6-O7-H16 -175°; C5-C8-C9-F10 66° | 2.05 |
| 4 | C4-C5-C6-O7 -56°; C5-C6-O7-H16 -79°; C5-C8-C9-F10 64° | 4.45 |
| 5 | C4-C5-C6-O7 178°; C5-C6-O7-H16 65°; C5-C8-C9-F10 -47° | 5.88 |

**O=C1OC[C@@H](CO)[C@H]1CF**

| conformer | shape | relative energy (kJ/mol) |
| --- | --- | --- |
| 1 | C4-C5-C6-O7 -63°; C5-C6-O7-H16 -177°; C5-C8-C9-F10 -62° | 0.00 |
| 2 | C4-C5-C6-O7 -180°; C5-C6-O7-H16 175°; C5-C8-C9-F10 56° | 1.02 |
| 3 | C4-C5-C6-O7 -175°; C5-C6-O7-H16 -91°; C5-C8-C9-F10 61° | 1.20 |
| 4 | C4-C5-C6-O7 178°; C5-C6-O7-H16 71°; C5-C8-C9-F10 56° | 3.10 |
| 5 | C4-C5-C6-O7 -62°; C5-C6-O7-H16 176°; C5-C8-C9-F10 55° | 3.78 |

**C=CC/C=C(/C1CC1)N(C)C**

| conformer | shape | relative energy (kJ/mol) |
| --- | --- | --- |
| 1 | C1-C2-C3-C4 6°; C2-C3-C4-C5 -112°; C4-C5-C6-C7 91°; C4-C5-N9-C10 -155° | 0.00 |
| 2 | C1-C2-C3-C4 116°; C2-C3-C4-C5 129°; C4-C5-C6-C7 20°; C4-C5-N9-C10 79° | 1.59 |
| 3 | C1-C2-C3-C4 -7°; C2-C3-C4-C5 110°; C4-C5-C6-C7 29°; C4-C5-N9-C10 -77° | 1.77 |
| 4 | C1-C2-C3-C4 -11°; C2-C3-C4-C5 131°; C4-C5-C6-C7 19°; C4-C5-N9-C10 78° | 2.40 |
| 5 | C1-C2-C3-C4 -117°; C2-C3-C4-C5 -129°; C4-C5-C6-C7 27°; C4-C5-N9-C10 151° | 4.20 |